# Electron affinities of radicals, calculated (gas phase, 298.15 K, machine-learned potential, ±0.4 kcal/mol)

radical	anion	electron affinity (kcal/mol)
[C]#CCC=CC[SiH3]	[C-]#CCC=CC[SiH3]	69.4
[C]#CC=CC[SiH3]	[C-]#CC=CC[SiH3]	71.3